# Reaction enthalpies from bond strengths (computed, isolated molecules, 298.15 K, bond dissociation enthalpies in kJ/mol, machine-learned potential, ±2 kJ/mol)

CC(=O)NCC(N)CCO + F (hydrogen fluoride) -> NC(CF)CCO + CC(N)=O (acetamide); broken C-N in CC(=O)NCC(N)CCO 406, F-H in F (hydrogen fluoride) 570; formed C-F in NC(CF)CCO 476, N-H in CC(N)=O (acetamide) 467; ΔH 976 - 943 = 33 kJ/mol

COC(=O)C1CC(NC(C)=O)CCC1=O + N (ammonia) -> CN (methylamine) + CC(=O)NC1CCC(=O)C(C(=O)O)C1; broken C-O in COC(=O)C1CC(NC(C)=O)CCC1=O 375, N-H in N (ammonia) 449; formed C-N in CN (methylamine) 352, O-H in CC(=O)NC1CCC(=O)C(C(=O)O)C1 465; ΔH 824 - 817 = 7 kJ/mol

CCC=CCN + N (ammonia) -> CC(N)C=CCN + [H][H] (hydrogen); broken C-H in CCC=CCN 355, N-H in N (ammonia) 449; formed C-N in CC(N)C=CCN 302, H-H in [H][H] (hydrogen) 435; ΔH 804 - 737 = 67 kJ/mol